**Conformers, calculated (isolated molecules, atoms numbered as in the SMILES, hydrogens last, ±0.004 eV)**

O=C(O)N[SiH3]

| conformer | shape | energy above the lowest (eV) |
| --- | --- | --- |
| 1 | O1-C2-O3-H6 0°; O1-C2-N4-Si5 0° | 0.000 |
| 2 | O1-C2-O3-H6 0°; O1-C2-N4-Si5 -179° | 0.037 |
| 3 | O1-C2-O3-H6 -179°; O1-C2-N4-Si5 0° | 0.303 |

10
O=C(O)N[SiH3] conformer 1, 0.000 eV
O -1.2935 -0.8841 -0.8052
C -0.0923 -0.7415 -0.8459
O 0.7069 -1.3825 -1.7244
N 0.5998 0.0790 -0.0146
Si -0.2619 0.9927 1.1972
H 0.1219 -1.9313 -2.2576
H 1.5957 0.1116 -0.1471
H -0.9484 0.0954 2.1354
H 0.7938 1.7499 1.8915
H -1.2219 1.9108 0.5708

10
O=C(O)N[SiH3] conformer 2, 0.037 eV
O -0.6679 2.3115 0.6295
C -0.2841 1.2796 0.1404
O 0.2608 1.1992 -1.0993
N -0.3201 0.0424 0.7110
Si 0.2566 -1.4335 -0.0165
H 0.2643 2.0962 -1.4485
H -0.7185 0.0588 1.6343
H 1.6960 -1.3544 -0.3025
H -0.0069 -2.4622 1.0029
H -0.4802 -1.7376 -1.2513

10
O=C(O)N[SiH3] conformer 3, 0.303 eV
O 1.7933 0.0574 -0.5231
C 0.8850 0.8057 -0.2692
O 1.0518 2.1447 -0.3331
N -0.3506 0.3397 0.0958
Si -0.5576 -1.3954 0.1832
H 0.2439 2.6044 -0.0956
H -1.0947 0.9881 0.2829
H -1.9673 -1.5518 0.5855
H -0.3316 -2.0182 -1.1264
H 0.3280 -1.9747 1.2001

C#CCCC(=O)SCc1ccc(OC)cc1

| conformer | shape | energy above the lowest (eV) |
| --- | --- | --- |
| 1 | C2-C3-C4-C5 57°; C3-C4-C5-O6 57°; C4-C5-S7-C8 167°; C5-S7-C8-C9 -79°; S7-C8-C9-C10 104° | 0.000 |
| 2 | C2-C3-C4-C5 -177°; C3-C4-C5-O6 28°; C4-C5-S7-C8 -174°; C5-S7-C8-C9 87°; S7-C8-C9-C10 -94° | 0.000 |
| 3 | C2-C3-C4-C5 180°; C3-C4-C5-O6 0°; C4-C5-S7-C8 180°; C5-S7-C8-C9 180°; S7-C8-C9-C10 90° | 0.040 |
| 4 | C2-C3-C4-C5 -67°; C3-C4-C5-O6 -47°; C4-C5-S7-C8 178°; C5-S7-C8-C9 177°; S7-C8-C9-C10 -96° | 0.049 |
| 5 | C2-C3-C4-C5 -66°; C3-C4-C5-O6 -39°; C4-C5-S7-C8 178°; C5-S7-C8-C9 177°; S7-C8-C9-C10 99° | 0.049 |

FC(F)(F)O[C@@H]1CCCCN(C(F)(F)F)C1

| conformer | shape | energy above the lowest (eV) |
| --- | --- | --- |
| 1 | F1-C2-O5-C6 63°; C2-O5-C6-C7 -131°; C10-N11-C12-F13 170° | 0.000 |
| 2 | F1-C2-O5-C6 -61°; C2-O5-C6-C7 -108°; C10-N11-C12-F13 53° | 0.028 |
| 3 | F1-C2-O5-C6 62°; C2-O5-C6-C7 -124°; C10-N11-C12-F13 -160° | 0.061 |
| 4 | F1-C2-O5-C6 -37°; C2-O5-C6-C7 -67°; C10-N11-C12-F13 -67° | 0.085 |

C=Cc1cnc([C@@H](C)Sc2cnn[nH]2)cn1

| conformer | shape | energy above the lowest (eV) |
| --- | --- | --- |
| 1 | C1-C2-C3-C4 -178°; N5-C6-C7-C8 -62°; C6-C7-S9-C10 -89°; C7-S9-C10-C11 -130°; hydrogen bond N14-H···N5 2.02 Å | 0.000 |
| 2 | C1-C2-C3-C4 14°; N5-C6-C7-C8 -65°; C6-C7-S9-C10 -89°; C7-S9-C10-C11 -128°; hydrogen bond N14-H···N5 2.03 Å | 0.036 |
| 3 | C1-C2-C3-C4 -180°; N5-C6-C7-C8 165°; C6-C7-S9-C10 93°; C7-S9-C10-C11 136°; hydrogen bond N14-H···N5 2.00 Å | 0.043 |
| 4 | C1-C2-C3-C4 -9°; N5-C6-C7-C8 167°; C6-C7-S9-C10 93°; C7-S9-C10-C11 134°; hydrogen bond N14-H···N5 2.01 Å | 0.078 |
| 5 | C1-C2-C3-C4 -177°; N5-C6-C7-C8 -45°; C6-C7-S9-C10 51°; C7-S9-C10-C11 88° | 0.087 |

COC(=O)C[C@@H](CN)CCO

| conformer | shape | energy above the lowest (eV) |
| --- | --- | --- |
| 1 | C1-O2-C3-O4 -1°; O2-C3-C5-C6 160°; C3-C5-C6-C7 165°; C5-C6-C7-N8 71°; C6-C7-N8-H20 -60°; hydrogen bond O11-H···N8 1.95 Å | 0.000 |
| 2 | C1-O2-C3-O4 1°; O2-C3-C5-C6 95°; C3-C5-C6-C7 -62°; C5-C6-C7-N8 -54°; C6-C7-N8-H20 82° | 0.042 |

F[C@@]12[C@@H](CCn3cncn3)OCO[C@@H]1NC[C@H]1CCCC[C@@H]12

| conformer | shape | energy above the lowest (eV) |
| --- | --- | --- |
| 1 | C2-C3-C4-C5 -151°; C3-C4-C5-N6 76°; C4-C5-N6-C7 92°; F1 on C2 axial; C22 on C2 equatorial; C4 on C3 equatorial; N15 on C14 axial; F1 on C2 equatorial; C3 on C2 axial; O13 on C14 equatorial; C18 on C17 equatorial; C21 on C22 equatorial; C16 on C17 equatorial; C2 on C22 equatorial | 0.000 |
| 2 | C2-C3-C4-C5 170°; C3-C4-C5-N6 171°; C4-C5-N6-C7 114°; F1 on C2 axial; C22 on C2 equatorial; C4 on C3 equatorial; N15 on C14 axial; F1 on C2 equatorial; C3 on C2 axial; O13 on C14 equatorial; C18 on C17 equatorial; C21 on C22 equatorial; C16 on C17 equatorial; C2 on C22 equatorial | 0.037 |
| 3 | C2-C3-C4-C5 59°; C3-C4-C5-N6 174°; C4-C5-N6-C7 115°; F1 on C2 axial; C22 on C2 equatorial; C4 on C3 equatorial; N15 on C14 axial; F1 on C2 equatorial; C3 on C2 axial; O13 on C14 equatorial; C18 on C17 equatorial; C21 on C22 equatorial; C16 on C17 equatorial; C2 on C22 equatorial | 0.084 |
| 4 | C2-C3-C4-C5 174°; C3-C4-C5-N6 -85°; C4-C5-N6-C7 107° | 0.198 |